Electron affinities of radicals (computed, gas phase, 298.15 K, from a machine-learned potential, ±0.02 eV)

{"radical": "[S]N1CCC(Cl)C1", "anion": "[S-]N1CCC(Cl)C1", "electron_affinity_ev": 1.506}
{"radical": "CN(C)CC([O])C1CC1", "anion": "CN(C)CC([O-])C1CC1", "electron_affinity_ev": 1.992}
{"radical": "[CH2]S(=O)(=O)CC=N", "anion": "[CH2-]S(=O)(=O)CC=N", "electron_affinity_ev": 2.470}
{"radical": "CS(=O)(=O)[CH]C=N", "anion": "CS(=O)(=O)[CH-]C=N", "electron_affinity_ev": 2.732}
{"radical": "O=C(O)[N]c1ccc(F)cc1", "anion": "O=C(O)[N-]c1ccc(F)cc1", "electron_affinity_ev": 3.014}
{"radical": "[O]C(=O)Nc1ccc(F)cc1", "anion": "O=C([O-])Nc1ccc(F)cc1", "electron_affinity_ev": 3.895}